## Calculated proton affinities (gas phase, 298.15 K, from a machine-learned potential, ±2 kJ/mol)

### C#CCNC(=S)NCl

ion formed: atom; proton affinity (kJ/mol)
C#CCNC(=[SH+])NCl: S; 882.3

### C#CCNC(=S)NP(C)C

C#CCNC(=S)N[PH+](C)C: P; 949.9
C#CCNC(=[SH+])NP(C)C: S; 933.4